# Proton affinities, calculated (gas phase, 298.15 K, machine-learned potential, ±0.02 eV)

## CSc1cocc1C(=O)O

ion formed: atom | proton affinity (eV)
CSc1cocc1C(O)=[OH+]: O | 8.942
C[SH+]c1cocc1C(=O)O: S | 8.791

## CSc1cocc1CN

CSc1cocc1C[NH3+]: N | 9.749
C[SH+]c1cocc1CN: S | 8.902

## CSc1cocc1Cc1ccccc1

C[SH+]c1cocc1Cc1ccccc1: S | 8.854

## CSc1cocc1F

C[SH+]c1cocc1F: S | 8.472